Calculated positions (bohr), relaxed molecules. Atoms in the order of the SMILES, hydrogens last

18
C3H8BNO4Si
O -0.850 3.883 -0.324
C -0.758 1.634 -0.016
C -2.096 0.187 2.013
B -2.513 1.751 4.540
O -3.091 0.409 6.657
O -2.372 4.301 4.631
O 0.589 0.033 -1.520
N 1.861 1.285 -3.542
C 3.060 -0.384 -4.811
Si 3.110 -3.875 -4.092
H -3.972 -0.267 1.264
H -1.171 -1.616 2.353
H -3.370 1.506 8.074
H -1.936 4.973 2.989
H 4.071 0.443 -6.392
H 4.715 -5.073 -6.024
H 4.190 -4.292 -1.566
H 0.529 -4.898 -4.238

SMILES: O=C(CB(O)O)O/N=C\[SiH3]


29
C11H14N2O2
N -3.625 -2.574 7.993
C -2.571 -4.424 6.273
C -2.419 -3.687 3.538
N -3.189 -1.516 2.857
O -2.888 -1.293 0.197
C -3.161 1.135 -0.626
O -3.505 2.926 0.706
C -2.921 1.218 -3.464
C -0.891 3.130 -4.246
C 1.688 2.331 -3.358
C 2.631 3.142 -1.034
C 4.969 2.306 -0.172
C 6.396 0.644 -1.622
C 5.476 -0.176 -3.944
C 3.137 0.664 -4.798
H -2.644 -0.938 7.848
H -5.405 -2.138 7.447
H -0.668 -4.920 6.899
H -3.669 -6.167 6.399
H -1.641 -5.015 2.173
H -4.757 1.788 -4.210
H -2.479 -0.656 -4.184
H -1.378 4.967 -3.454
H -0.908 3.303 -6.298
H 1.519 4.427 0.104
H 5.676 2.958 1.631
H 8.216 -0.001 -0.955
H 6.578 -1.458 -5.089
H 2.430 0.027 -6.611

SMILES: NC/C=N/OC(=O)CCc1ccccc1